## Enthalpies of homolysis (calculated, isolated molecules, 298.15 K, some bonds left out, ±0.02 eV)

### CC#CN(C(=O)O)c1ccc(C#N)cc1

bond	radicals formed	enthalpy of homolysis (eV)
C-C	CC#CN(C(=O)O)c1cc[c]cc1 + [C]#N	5.825
C-C	[CH3] + [C]#CN(C(=O)O)c1ccc(C#N)cc1	5.013
C-H	CC#CN(C(=O)O)c1c[c]c(C#N)cc1 + [H]	4.970
C-H	CC#CN(C(=O)O)c1[c]cc(C#N)cc1 + [H]	4.897
O-H	CC#CN(C([O])=O)c1ccc(C#N)cc1 + [H]	4.722
C-O	CC#CN([C]=O)c1ccc(C#N)cc1 + [OH]	4.667
C-N	[C]#CC + N#Cc1ccc([N]C(=O)O)cc1	4.651
C-H	[CH2]C#CN(C(=O)O)c1ccc(C#N)cc1 + [H]	3.913
C-N	CC#C[N]C(=O)O + N#Cc1cc[c]cc1	3.861
C-N	CC#C[N]c1ccc(C#N)cc1 + O=[C]O	3.096

### CC#CN(C(=O)O)c1ccco1

bond	radicals formed	enthalpy of homolysis (eV)
C-H	CC#CN(C(=O)O)c1[c]cco1 + [H]	5.259
C-H	CC#CN(C(=O)O)c1cc[c]o1 + [H]	5.243
C-H	CC#CN(C(=O)O)c1c[c]co1 + [H]	5.194
C-C	[CH3] + [C]#CN(C(=O)O)c1ccco1	4.907
C-O	CC#CN([C]=O)c1ccco1 + [OH]	4.728
C-N	CC#C[N]C(=O)O + [c]1ccco1	4.083
C-N	[C]#CC + O=C(O)[N]c1ccco1	4.054
C-H	[CH2]C#CN(C(=O)O)c1ccco1 + [H]	3.909
C-N	CC#C[N]c1ccco1 + O=[C]O	2.775

### CC#CN(C(C)=O)C(=O)O

bond	radicals formed	enthalpy of homolysis (eV)
C-N	[C]#CC + CC(=O)[N]C(=O)O	5.548
C-C	[CH3] + [C]#CN(C(C)=O)C(=O)O	5.293
O-H	CC#CN(C(C)=O)C([O])=O + [H]	4.908
C-O	CC#CN([C]=O)C(C)=O + [OH]	4.843
C-H	[CH2]C(=O)N(C#CC)C(=O)O + [H]	4.277
C-C	CC#CN([C]=O)C(=O)O + [CH3]	4.092
C-H	[CH2]C#CN(C(C)=O)C(=O)O + [H]	3.940
C-N	CC#C[N]C(C)=O + O=[C]O	3.672
C-N	CC#C[N]C(=O)O + C[C]=O	3.517

### CC#CN(CC#N)C(=O)O

bond	radicals formed	enthalpy of homolysis (eV)
C-N	[C]#CC + N#CC[N]C(=O)O	5.265
C-C	[CH3] + [C]#CN(CC#N)C(=O)O	5.088
C-C	[CH2]N(C#CC)C(=O)O + [C]#N	4.826
O-H	CC#CN(CC#N)C([O])=O + [H]	4.800
C-O	CC#CN([C]=O)CC#N + [OH]	4.775
C-H	[CH2]C#CN(CC#N)C(=O)O + [H]	3.926
C-H	CC#CN([CH]C#N)C(=O)O + [H]	3.767
C-N	CC#C[N]CC#N + O=[C]O	3.428
C-N	CC#C[N]C(=O)O + [CH2]C#N	2.830

### CC(=O)CN(B(O)O)C(=O)O

bond	radicals formed	enthalpy of homolysis (eV)
B-O	CC(=O)CN([B]O)C(=O)O + [OH]	6.564
B-N	CC(=O)C[N]C(=O)O + O[B]O	5.847
O-H	CC(=O)CN(B([O])O)C(=O)O + [H]	5.258
C-N	CC(=O)C[N]B(O)O + O=[C]O	4.843
O-H	CC(=O)CN(B(O)O)C([O])=O + [H]	4.828
C-O	CC(=O)CN([C]=O)B(O)O + [OH]	4.827
C-H	[CH2]C(=O)CN(B(O)O)C(=O)O + [H]	4.195
C-N	[CH2]C(C)=O + O=C(O)[N]B(O)O	4.173
C-H	CC(=O)[CH]N(B(O)O)C(=O)O + [H]	4.004
C-C	[CH3] + O=[C]CN(B(O)O)C(=O)O	3.721
C-C	C[C]=O + [CH2]N(B(O)O)C(=O)O	3.447

### CC(=O)CN(C(=O)O)c1ccco1

bond	radicals formed	enthalpy of homolysis (eV)
C-H	CC(=O)CN(C(=O)O)c1[c]cco1 + [H]	5.252
C-H	CC(=O)CN(C(=O)O)c1c[c]co1 + [H]	5.200
C-H	CC(=O)CN(C(=O)O)c1cc[c]o1 + [H]	5.185
C-N	CC(=O)C[N]C(=O)O + [c]1ccco1	4.879
C-O	CC(=O)CN([C]=O)c1ccco1 + [OH]	4.698
C-H	[CH2]C(=O)CN(C(=O)O)c1ccco1 + [H]	4.177
C-H	CC(=O)[CH]N(C(=O)O)c1ccco1 + [H]	3.728
C-C	[CH3] + O=[C]CN(C(=O)O)c1ccco1	3.718
C-C	C[C]=O + [CH2]N(C(=O)O)c1ccco1	3.382
C-N	CC(=O)C[N]c1ccco1 + O=[C]O	3.255
C-N	[CH2]C(C)=O + O=C(O)[N]c1ccco1	2.676

### CC(=O)CN(C(=O)O)c1ccncc1

bond	radicals formed	enthalpy of homolysis (eV)
C-H	CC(=O)CN(C(=O)O)c1[c]cncc1 + [H]	4.889
O-H	CC(=O)CN(C([O])=O)c1ccncc1 + [H]	4.709
C-H	CC(=O)CN(C(=O)O)c1c[c]ncc1 + [H]	4.667
C-O	CC(=O)CN([C]=O)c1ccncc1 + [OH]	4.615
C-N	CC(=O)C[N]C(=O)O + [c]1ccncc1	4.552
C-H	[CH2]C(=O)CN(C(=O)O)c1ccncc1 + [H]	4.199
C-N	CC(=O)C[N]c1ccncc1 + O=[C]O	3.840
C-H	CC(=O)[CH]N(C(=O)O)c1ccncc1 + [H]	3.748
C-C	[CH3] + O=[C]CN(C(=O)O)c1ccncc1	3.742
C-C	C[C]=O + [CH2]N(C(=O)O)c1ccncc1	3.386
C-N	[CH2]C(C)=O + O=C(O)[N]c1ccncc1	3.314

### CC(=O)CN(CO)C(=O)O

bond	radicals formed	enthalpy of homolysis (eV)
O-H	CC(=O)CN(CO)C([O])=O + [H]	4.750
C-O	CC(=O)CN([C]=O)CO + [OH]	4.712
O-H	CC(=O)CN(C[O])C(=O)O + [H]	4.635
C-N	CC(=O)C[N]CO + O=[C]O	4.273
C-H	[CH2]C(=O)CN(CO)C(=O)O + [H]	4.194
C-N	CC(=O)C[N]C(=O)O + [CH2]O	4.130
C-H	CC(=O)CN([CH]O)C(=O)O + [H]	4.100
C-O	[CH2]N(CC(C)=O)C(=O)O + [OH]	4.060
C-N	[CH2]C(C)=O + O=C(O)[N]CO	3.798
C-C	[CH3] + O=[C]CN(CO)C(=O)O	3.771
C-H	CC(=O)[CH]N(CO)C(=O)O + [H]	3.625
C-C	C[C]=O + [CH2]N(CO)C(=O)O	3.377